Relaxed molecules, computed positions (Å). Atoms in the order of the SMILES, hydrogens last

19
C4H7O7P
O 0.119 -2.519 -0.412
C -0.714 -2.192 -1.215
O -0.893 -2.825 -2.387
C -1.688 -1.060 -1.040
C -1.371 -0.249 0.199
C -0.068 0.481 0.064
O 0.552 0.617 -0.961
O 0.339 0.998 1.247
P 1.565 2.075 1.290
O 1.139 3.407 0.908
O 2.721 1.381 0.503
O 2.050 1.904 2.769
H -0.240 -3.537 -2.418
H -2.688 -1.488 -0.975
H -1.662 -0.444 -1.938
H -2.139 0.502 0.382
H -1.313 -0.876 1.086
H 2.404 1.118 -0.375
H 1.885 2.705 3.273

SMILES: O=C(O)CCC(=O)OP(=O)(O)O

---

19
C7H10O2
C -2.087 -0.882 -0.248
C -0.673 -0.540 0.204
C -0.686 0.079 1.594
C -0.027 0.398 -0.819
C 1.439 0.648 -0.562
C 1.877 1.768 -0.003
O 2.268 2.743 0.480
C 2.439 -0.357 -0.904
O 2.149 -1.420 -1.410
H -2.087 -1.342 -1.236
H -2.562 -1.572 0.449
H -2.700 0.021 -0.294
H -0.081 -1.457 0.226
H -1.263 1.007 1.593
H 0.320 0.305 1.946
H -1.147 -0.597 2.315
H -0.099 -0.045 -1.813
H -0.572 1.344 -0.839
H 3.488 -0.099 -0.680

SMILES: CC(C)CC(=C=O)C=O

---

19
C6H11BO
B 0.729 1.145 0.647
C 0.396 0.406 -0.683
C 0.992 -0.974 -0.823
C 0.201 -2.158 -0.343
C 0.420 -1.939 -1.819
C -0.286 2.105 1.310
C -1.606 1.506 1.644
O -1.502 2.422 0.585
H 1.777 0.972 1.195
H -0.679 0.386 -0.880
H 0.807 1.065 -1.466
H 2.061 -1.032 -0.666
H -0.789 -1.966 0.046
H 0.724 -2.975 0.130
H -0.423 -1.601 -2.403
H 1.091 -2.611 -2.331
H 0.020 2.905 1.974
H -2.116 1.863 2.530
H -1.817 0.483 1.354

SMILES: B(CC1CC1)[C@@H]1CO1

---

20
C6H9NO4
O 0.683 -2.793 -0.103
C -0.207 -2.059 -0.455
C -0.475 -0.700 0.158
C 0.707 -0.269 0.967
C 0.772 0.547 2.018
N -0.372 1.196 2.635
O -1.474 1.106 2.106
O -0.144 1.804 3.671
C -0.898 0.334 -0.900
C 0.231 0.755 -1.812
O 0.727 -0.423 -2.436
H -0.927 -2.368 -1.232
H -1.340 -0.839 0.812
H 1.655 -0.694 0.664
H 1.681 0.784 2.544
H -1.302 1.208 -0.392
H -1.700 -0.098 -1.502
H 1.019 1.248 -1.238
H -0.142 1.463 -2.556
H 1.505 -0.205 -2.950

SMILES: O=C[C@@H](/C=C\[N+](=O)[O-])CCO

---

14
C5H5F3O
C -1.594 -1.046 0.382
C -0.875 0.119 -0.283
C 0.605 0.140 0.016
C 1.198 -0.798 0.727
O 1.695 -1.635 1.355
C 1.450 1.245 -0.501
F 1.414 1.317 -1.840
F 1.033 2.439 -0.056
F 2.731 1.107 -0.141
H -1.194 -2.001 0.043
H -2.653 -1.022 0.139
H -1.495 -1.000 1.465
H -1.010 0.073 -1.364
H -1.305 1.062 0.055

SMILES: CCC(=C=O)C(F)(F)F

---

14
C4H6O3S
O 1.334 0.204 -2.135
C 1.602 0.189 -0.964
O 2.860 0.323 -0.500
C 0.618 0.029 0.160
C -0.787 -0.244 -0.366
C -1.761 -0.347 0.767
O -1.942 0.844 1.352
S -2.499 -1.705 1.272
H 3.427 0.427 -1.274
H 0.962 -0.781 0.804
H 0.645 0.938 0.761
H -1.094 0.575 -1.018
H -0.805 -1.164 -0.940
H -2.563 0.711 2.082

SMILES: O=C(O)CCC(O)=S

---

15
C6H5ClN2O
Cl -1.813 -2.783 -2.148
C -0.779 -1.930 -1.065
N 0.273 -2.598 -0.620
C 1.058 -1.919 0.222
C 0.797 -0.613 0.600
C -0.340 -0.028 0.056
C -0.735 1.367 0.359
C 0.201 2.470 0.117
O -0.049 1.994 1.438
N -1.146 -0.688 -0.781
H 1.919 -2.453 0.601
H 1.422 -0.074 1.295
H -1.799 1.560 0.299
H -0.193 3.454 -0.101
H 1.184 2.241 -0.273

SMILES: Clc1nccc([C@@H]2CO2)n1

---

21
C8H10N2O
C 2.090 3.135 3.097
C 1.074 2.463 2.294
C 0.222 1.925 1.632
C -0.793 1.254 0.826
N -0.213 0.108 0.144
C -0.938 -0.590 -0.757
O -2.090 -0.298 -1.030
C -0.215 -1.758 -1.403
C -1.118 -2.443 -2.421
C -0.443 -3.582 -3.040
N 0.116 -4.477 -3.512
H 2.514 3.979 2.556
H 2.897 2.449 3.348
H 1.660 3.505 4.026
H -1.624 0.930 1.454
H -1.207 1.937 0.084
H 0.733 -0.151 0.356
H 0.696 -1.398 -1.883
H 0.089 -2.465 -0.629
H -2.034 -2.786 -1.943
H -1.415 -1.740 -3.197

SMILES: CC#CCNC(=O)CCC#N